Enthalpies of isomers (computed, isolated molecules, 298.15 K)

**C11H16N4O6S2 (±4 kJ/mol)**

isomer,relative enthalpy (kJ/mol)
CS(=O)(=O)[C@H]1S[C@H](N)C[C@]1(C(=O)O)C(=O)[C@@H](O)Cc1cnn[nH]1,0
CC(C)c1onc(S(=O)(=O)N/C=N\O)c1NC(=O)[C@H](C)C(=O)S,174

**C18H24N2OS2 (±4 kJ/mol)**

isomer,relative enthalpy (kJ/mol)
CSc1cccc(/C=N/[C@H]2SCC[C@H]3CC[C@@H](NC(C)=O)[C@H]32)c1,0
O=C(C/C=N/[C@H]1CCCC[C@@H]2CCSC[C@H]21)c1cc(S)ccn1,62

**C9H9FN2 (±0.9 kJ/mol)**

isomer,relative enthalpy (kJ/mol)
Nc1ccc(/N=C/C=C/F)cc1,0
Nc1ccc(/N=C/C=C\F)cc1,0
Nc1ccc(/N=C\C=C\F)cc1,12
Nc1ccc(/N=C\C=C/F)cc1,13

**C12H17BF5NO2S (±1.3 kJ/mol)**

isomer,relative enthalpy (kJ/mol)
OB(O)[C@H]1C[C@]2(C(F)(F)F)CNC[C@@H]2[C@H]2[C@@H](C[C@@H]2C(F)F)S1,0
OB(O)[C@H]1C[C@]2(C(F)(F)F)CNC[C@@H]2[C@H]2[C@@H](C[C@H]2C(F)F)S1,5
OB(O)[C@H]1C[C@]2(C(F)(F)F)CNC[C@@H]2[C@H]2[C@H](C[C@@H]2C(F)F)S1,10
OB(O)[C@H]1C[C@]2(C(F)(F)F)CNC[C@H]2[C@@H]2[C@@H](C[C@H]2C(F)F)S1,43

**C15H13F3N2O4 (±4 kJ/mol)**

isomer,relative enthalpy (kJ/mol)
O=[N+]([O-])c1cc(O)cc(OC(F)(F)F)c1CCCc1ccncc1,0
N[C@]1(OC#Cc2cccc(OC(F)(F)F)c2)N[C@@H]2OC[C@H](C=O)[C@@H]21,53

**C5H4N4 (±1.7 kJ/mol)**

isomer,relative enthalpy (kJ/mol)
N#Cc1ccnc(N)n1,0
2-azidopyridine ([N-]=[N+]=Nc1ccccn1),156

**C13H15F3S (±3 kJ/mol)**

isomer,relative enthalpy (kJ/mol)
CC(C)(C)C(=S)Cc1ccc(C(F)(F)F)cc1,0
FC(F)(F)c1ccc(CSCC2CCC2)cc1,46

**C11H9NO (±2 kJ/mol)**

isomer,relative enthalpy (kJ/mol)
C=CC(=O)Cc1ccc(C#N)cc1,0
C/C(=C\C=O)c1ccc(C#N)cc1,0
N#C/C=C/C(=O)Cc1ccccc1,4
C#C[C@](O)(C#N)Cc1ccccc1,145
N#CC=C=CCOc1ccccc1,153